Calculated enthalpies of isomers of C8H7F3O2 (isolated molecules, 298.15 K, ±1 kJ/mol):

isomer	ΔH relative to the lowest isomer listed (kJ/mol)
C/C(=C/OC(F)(F)F)c1ccco1	3.2
C/C(=C\OC(F)(F)F)c1ccco1	0.0